# Calculated bond lengths and angles (gas phase, atoms numbered as in the SMILES, hydrogens last)

## C=C[C@@H](OC(=O)Cc1ccccc1)C(F)(F)F

bond: length (Å)
C1=C2: 1.329
C2-C3: 1.499
C3-O4: 1.419
O4-C5: 1.357
C5=O6: 1.200
C5-C7: 1.507
C7-C8: 1.510
C8:C9: 1.393
C9:C10: 1.391
C10:C11: 1.390
C11:C12: 1.391
C12:C13: 1.390
C3-C14: 1.520
C14-F15: 1.338
C14-F16: 1.334
C14-F17: 1.330
C13:C8: 1.394

angle: value (degrees)
C1-C2-C3: 124.0
C2-C3-O4: 112.0
C2-C3-C14: 111.9
O4-C3-C14: 105.9
C3-O4-C5: 116.0
O4-C5-O6: 123.9
O4-C5-C7: 110.0
O6-C5-C7: 126.0
C5-C7-C8: 109.0
C7-C8-C9: 120.8
C7-C8-C13: 119.9
C9-C8-C13: 119.2
C8-C9-C10: 120.4
C9-C10-C11: 120.1

## C=C[C@@H](OC(=O)Cc1ccccc1)[C@@H]1CO1

bond: length (Å)
C1=C2: 1.330
C2-C3: 1.495
C3-O4: 1.435
O4-C5: 1.348
C5=O6: 1.203
C5-C7: 1.508
C7-C8: 1.510
C8:C9: 1.393
C9:C10: 1.390
C10:C11: 1.391
C11:C12: 1.391
C12:C13: 1.390
C3-C14: 1.508
C14-C15: 1.459
C15-O16: 1.436
C13:C8: 1.394
O16-C14: 1.424

angle: value (degrees)
C1-C2-C3: 125.4
C2-C3-O4: 109.1
C2-C3-C14: 111.0
O4-C3-C14: 108.3
C3-O4-C5: 116.3
O4-C5-O6: 124.4
O4-C5-C7: 110.5
O6-C5-C7: 125.1
C5-C7-C8: 108.9
C7-C8-C9: 120.8
C7-C8-C13: 120.0
C9-C8-C13: 119.2
C8-C9-C10: 120.5
C9-C10-C11: 120.1

## C=C[C@@H](OC(=O)Cc1ccccc1)[C@H]1CO1

bond: length (Å)
C1=C2: 1.331
C2-C3: 1.496
C3-O4: 1.438
O4-C5: 1.346
C5=O6: 1.203
C5-C7: 1.510
C7-C8: 1.509
C8:C9: 1.393
C9:C10: 1.391
C10:C11: 1.391
C11:C12: 1.391
C12:C13: 1.390
C3-C14: 1.505
C14-C15: 1.460
C15-O16: 1.436
C13:C8: 1.394
O16-C14: 1.423

angle: value (degrees)
C1-C2-C3: 122.7
C2-C3-O4: 109.3
C2-C3-C14: 111.6
O4-C3-C14: 107.7
C3-O4-C5: 116.5
O4-C5-O6: 124.6
O4-C5-C7: 110.0
O6-C5-C7: 125.4
C5-C7-C8: 110.1
C7-C8-C9: 120.9
C7-C8-C13: 120.0
C9-C8-C13: 119.1
C8-C9-C10: 120.5
C9-C10-C11: 120.1

## C=C[C@@H](OC(=O)Cc1ccco1)C1CCC1

bond: length (Å)
C1=C2: 1.331
C2-C3: 1.496
C3-O4: 1.438
O4-C5: 1.339
C5=O6: 1.203
C5-C7: 1.516
C7-C8: 1.487
C8:C9: 1.358
C9:C10: 1.433
C10:C11: 1.354
C11:O12: 1.360
C3-C13: 1.520
C13-C14: 1.545
C14-C15: 1.545
C15-C16: 1.545
O12:C8: 1.361
C16-C13: 1.545

angle: value (degrees)
C1-C2-C3: 125.6
C2-C3-O4: 108.7
C2-C3-C13: 111.1
O4-C3-C13: 108.5
C3-O4-C5: 117.8
O4-C5-O6: 125.4
O4-C5-C7: 110.1
O6-C5-C7: 124.5
C5-C7-C8: 112.0
C7-C8-C9: 132.7
C7-C8-O12: 117.1
C9-C8-O12: 110.2
C8-C9-C10: 106.3
C9-C10-C11: 106.0

## C=C[C@@H](OC(=O)Cc1ccco1)c1cccs1

bond: length (Å)
C1=C2: 1.330
C2-C3: 1.497
C3-O4: 1.442
O4-C5: 1.344
C5=O6: 1.203
C5-C7: 1.511
C7-C8: 1.489
C8:C9: 1.357
C9:C10: 1.432
C10:C11: 1.354
C11:O12: 1.360
C3-C13: 1.498
C13:C14: 1.368
C14:C15: 1.420
C15:C16: 1.366
C16:S17: 1.709
O12:C8: 1.361
S17:C13: 1.721

angle: value (degrees)
C1-C2-C3: 125.3
C2-C3-O4: 108.1
C2-C3-C13: 112.7
O4-C3-C13: 109.1
C3-O4-C5: 115.7
O4-C5-O6: 124.6
O4-C5-C7: 110.2
O6-C5-C7: 125.1
C5-C7-C8: 109.5
C7-C8-C9: 132.7
C7-C8-O12: 116.9
C9-C8-O12: 110.3
C8-C9-C10: 106.3
C9-C10-C11: 106.0

## C=C[C@@H](OC(=O)Cc1ccco1)c1ccncc1

bond: length (Å)
C1=C2: 1.331
C2-C3: 1.495
C3-O4: 1.441
O4-C5: 1.349
C5=O6: 1.200
C5-C7: 1.513
C7-C8: 1.487
C8:C9: 1.356
C9:C10: 1.433
C10:C11: 1.355
C11:O12: 1.360
C3-C13: 1.510
C13:C14: 1.389
C14:C15: 1.389
C15:N16: 1.336
N16:C17: 1.335
C17:C18: 1.390
O12:C8: 1.362
C18:C13: 1.391

angle: value (degrees)
C1-C2-C3: 122.9
C2-C3-O4: 106.6
C2-C3-C13: 111.3
O4-C3-C13: 109.3
C3-O4-C5: 115.2
O4-C5-O6: 124.3
O4-C5-C7: 110.3
O6-C5-C7: 125.5
C5-C7-C8: 110.2
C7-C8-C9: 133.7
C7-C8-O12: 116.0
C9-C8-O12: 110.2
C8-C9-C10: 106.3
C9-C10-C11: 106.0